**Heats of reaction (computed, isolated molecules, 298.15 K, from a machine-learned potential, ±4 kJ/mol)**

reaction: reaction enthalpy (kJ/mol) | Gibbs energy of reaction (kJ/mol) | log10 K
- CS(=O)c1cccc(C=Cc2cccs2)c1 + chlorine (ClCl) → O=S(CCl)c1cccc(C=Cc2cccs2)c1 + hydrogen chloride (Cl): -103 | -100 | 17.5
- CS(=O)c1cccc(C=Cc2cccs2)c1 + hydrogen ([H][H]) → CS(=O)c1cccc(CCc2cccs2)c1: -101 | -62 | 10.8